## Reaction enthalpies from bond strengths (calculated, gas phase, 298.15 K, bond dissociation enthalpies in kcal/mol, machine-learned potential, ±0.5 kcal/mol)

NCCC(O)CS + Br → NCBr + CC(O)CS: ΔH 1.6 kcal/mol
  broken: C-C in NCCC(O)CS 85.3, Br-H in Br 87.2
  formed: C-Br in NCBr 68.1, C-H in CC(O)CS 102.8

O=C(CC(O)CC1CC1)OO + ClCl → ClC1CC1 + O=C(CC(O)CCl)OO: ΔH -19.5 kcal/mol
  broken: C-C in O=C(CC(O)CC1CC1)OO 99.7, Cl-Cl in ClCl 57.8
  formed: C-Cl in ClC1CC1 91.7, C-Cl in O=C(CC(O)CCl)OO 85.3

O=C(CC(O)CCl)OO + Cl → O=C(CC(O)C(Cl)Cl)OO + [H][H]: ΔH 18.6 kcal/mol
  broken: C-H in O=C(CC(O)CCl)OO 99.1, Cl-H in Cl 103.0
  formed: C-Cl in O=C(CC(O)C(Cl)Cl)OO 79.4, H-H in [H][H] 104.1

O=C(O)CC(O)CC1CC1 + Cl → O=C(O)CC(O)C(Cl)C1CC1 + [H][H]: ΔH 13.9 kcal/mol
  broken: C-H in O=C(O)CC(O)CC1CC1 98.4, Cl-H in Cl 103.0
  formed: C-Cl in O=C(O)CC(O)C(Cl)C1CC1 83.4, H-H in [H][H] 104.1